**Computed geometry and vibrations (gas phase, Å, at the energy minimum)**

CS[C@@H](CN)CC(=O)O, C5H11NO2S:

Harmonic vibrations (cm^-1): 79, 92, 106, 142, 178, 208, 236, 278, 311, 357, 366, 454, 560, 596, 684, 743, 772, 882, 890, 897, 952, 979, 997, 1004, 1015, 1077, 1133, 1170, 1204, 1254, 1310, 1338, 1353, 1364, 1387, 1427, 1477, 1479, 1491, 1502, 1512, 1655, 1811, 3024, 3036, 3042, 3046, 3086, 3128, 3138, 3154, 3261, 3497, 3586
Zero-point energy: 440.9 kJ/mol
Entropy at 298.15 K (vibrations below 60 cm^-1 counted as 60): 416.2 J/(mol K)
Rotational constants (GHz): 1.461, 1.389, 0.891

20
C5H11NO2S
O -0.91 1.73 1.38
H -2.41 -2.47 -0.95
N 0.61 2.04 -0.86
C 0.46 -0.28 1.16
H 1.19 2.83 -1.10
H -0.27 1.97 0.67
H -0.19 2.04 -1.48
H 1.27 -1.27 -0.55
H 1.57 0.55 -2.05
C 0.64 -0.40 -0.37
O -1.59 -0.13 2.37
H -1.78 -1.91 0.61
C -1.52 -2.14 -0.42
S -0.91 -0.68 -1.27
H 1.34 0.21 1.57
C -0.79 0.43 1.67
H -0.77 -2.94 -0.45
H 2.31 0.91 -0.50
C 1.36 0.79 -1.01
H 0.41 -1.28 1.59

N#Cc1cccc(CCC2CC2)c1, C12H13N:

Harmonic vibrations (cm^-1): 24, 42, 74, 126, 143, 163, 195, 275, 338, 378, 388, 444, 461, 493, 544, 562, 636, 706, 720, 761, 788, 814, 835, 874, 897, 912, 936, 949, 950, 1000, 1015, 1024, 1047, 1051, 1077, 1112, 1139, 1153, 1175, 1188, 1200, 1206, 1231, 1266, 1277, 1317, 1345, 1357, 1364, 1433, 1466, 1474, 1487, 1496, 1519, 1522, 1630, 1652, 2280, 3022, 3041, 3067, 3092, 3138, 3145, 3160, 3174, 3190, 3199, 3214, 3225, 3239
Zero-point energy: 573.2 kJ/mol
Entropy at 298.15 K (vibrations below 60 cm^-1 counted as 60): 453.0 J/(mol K)
Rotational constants (GHz): 1.214, 0.486, 0.386

26
C12H13N
C -2.08 2.31 -0.62
C -0.36 0.34 -1.55
C -1.05 -1.24 0.28
C -1.28 2.58 -1.72
C 0.41 1.83 -3.33
C -2.01 1.08 0.02
C -0.42 1.58 -2.19
H -0.62 -1.99 -0.38
H 0.32 -0.42 -1.93
H 2.93 -1.59 0.07
H -1.32 3.53 -2.23
H -2.64 0.88 0.88
N 1.07 2.03 -4.26
H -0.22 -2.10 2.07
H 1.80 -2.84 0.75
C -1.15 0.08 -0.44
C -0.20 -1.14 1.55
H -2.06 -1.58 0.55
H -2.75 3.07 -0.25
H -0.65 -0.41 2.23
C 1.23 -0.76 1.27
H 1.37 0.21 0.82
H 2.03 -1.84 3.03
C 2.32 -1.23 2.19
H 3.15 -0.57 2.37
C 2.18 -1.84 0.81

NNc1ncc(OC(F)(F)F)c(C=O)n1, C6H5F3N4O2:

Harmonic vibrations (cm^-1): 41, 49, 63, 84, 105, 141, 164, 191, 212, 230, 311, 342, 368, 446, 456, 470, 496, 508, 564, 624, 625, 649, 685, 715, 793, 816, 842, 929, 936, 984, 1014, 1021, 1178, 1203, 1214, 1249, 1258, 1291, 1319, 1354, 1365, 1394, 1433, 1461, 1557, 1606, 1646, 1711, 1777, 2971, 3189, 3476, 3553, 3662
Zero-point energy: 339.4 kJ/mol
Entropy at 298.15 K (vibrations below 60 cm^-1 counted as 60): 490.0 J/(mol K)
Rotational constants (GHz): 1.243, 0.375, 0.312

20
C6H5F3N4O2
N -1.67 1.68 1.88
N -1.27 1.68 3.22
H -2.57 2.07 1.68
C -1.13 0.86 0.95
F 2.29 -0.22 -2.25
O 2.37 -2.09 0.06
C 1.69 -1.39 0.77
O 0.46 -1.46 -1.96
C -0.05 -0.64 -0.96
H -0.35 2.08 3.28
H 1.89 -1.26 1.85
N -1.75 0.86 -0.25
F 1.78 -1.80 -3.62
C -1.20 0.11 -1.19
C 0.50 -0.60 0.31
N -0.05 0.15 1.28
H -1.68 0.07 -2.15
H -1.18 0.72 3.53
F 0.65 0.03 -3.60
C 1.29 -0.86 -2.84

CC(C)(C)c1ccc(CC(=O)O)cc1, C12H16O2:

Harmonic vibrations (cm^-1): 15, 35, 50, 58, 118, 188, 219, 254, 275, 286, 325, 334, 346, 360, 413, 418, 431, 466, 489, 557, 573, 619, 649, 666, 737, 770, 830, 852, 855, 870, 911, 946, 954, 956, 962, 972, 987, 1038, 1048, 1055, 1122, 1135, 1147, 1212, 1229, 1239, 1246, 1246, 1311, 1318, 1326, 1352, 1385, 1400, 1401, 1430, 1445, 1484, 1487, 1490, 1494, 1509, 1513, 1525, 1554, 1619, 1662, 1817, 3028, 3029, 3033, 3081, 3103, 3104, 3110, 3111, 3115, 3118, 3145, 3173, 3177, 3190, 3210, 3769
Zero-point energy: 672.8 kJ/mol
Entropy at 298.15 K (vibrations below 60 cm^-1 counted as 60): 491.8 J/(mol K)
Rotational constants (GHz): 1.688, 0.314, 0.302

30
C12H16O2
H 1.34 -0.71 -2.64
H 1.65 -2.93 0.37
C 0.48 0.84 1.62
C -1.48 1.14 0.27
H -0.66 2.68 3.16
H -0.48 -3.80 -1.61
C -0.72 -2.94 -0.99
H -1.76 -0.26 -1.31
C 0.55 -1.45 -2.55
C -0.51 4.01 1.51
C 0.83 -0.27 0.85
H 1.08 4.98 1.33
H 0.79 -2.31 -3.18
H 2.55 -1.86 -0.72
H -2.14 2.88 2.20
H -1.67 -2.53 -1.32
H 1.74 -0.80 1.10
H -2.38 1.68 0.04
O -1.11 4.75 0.78
C -1.06 2.77 2.15
H -0.84 -3.28 0.04
H -0.37 -1.01 -2.92
C -0.68 1.55 1.34
O 0.79 4.20 1.82
H 1.92 -3.40 -1.31
C 1.71 -2.55 -0.65
C 0.40 -1.90 -1.09
C 0.05 -0.69 -0.22
C -1.12 0.04 -0.49
H 1.11 1.14 2.44

C=C(C)[C@@H]1CC[C@@H](P(C)C)C1, C10H19P:

Harmonic vibrations (cm^-1): 18, 55, 77, 115, 167, 179, 194, 201, 211, 214, 265, 292, 321, 346, 379, 476, 522, 550, 570, 686, 722, 727, 732, 822, 834, 872, 882, 904, 910, 928, 944, 961, 964, 976, 1013, 1020, 1027, 1069, 1098, 1127, 1132, 1191, 1247, 1266, 1277, 1290, 1313, 1314, 1325, 1328, 1333, 1350, 1403, 1418, 1450, 1466, 1468, 1477, 1481, 1488, 1493, 1496, 1502, 1510, 1701, 2994, 3013, 3021, 3023, 3023, 3029, 3036, 3038, 3082, 3089, 3097, 3102, 3109, 3109, 3125, 3126, 3126, 3149, 3237
Zero-point energy: 703.5 kJ/mol
Entropy at 298.15 K (vibrations below 60 cm^-1 counted as 60): 478.1 J/(mol K)
Rotational constants (GHz): 1.985, 0.481, 0.413

30
C10H19P
H 3.03 -2.91 1.34
C 0.28 -0.95 -0.36
C -0.00 0.18 0.67
H -3.32 3.17 0.99
C -0.57 1.36 -0.14
H -0.75 -0.16 1.40
H 0.09 3.46 1.56
H -0.46 2.14 2.57
C -0.15 -0.37 -1.72
H -1.47 3.58 2.38
H 1.16 -3.57 -1.24
H -1.41 1.38 -2.17
H 2.91 -3.42 -1.49
H 0.28 1.95 -0.49
H 0.70 0.12 -2.21
C 2.08 -2.40 1.24
C -1.45 2.27 0.67
H 1.27 -3.13 1.29
H -0.52 -1.14 -2.40
H 0.89 0.47 1.23
H 1.80 -2.52 -2.52
H -0.33 -1.82 -0.13
C -0.79 2.90 1.86
H -2.13 0.19 -1.07
P 2.05 -1.46 -0.34
C 1.96 -2.88 -1.51
C -2.73 2.51 0.37
C -1.19 0.68 -1.36
H -3.21 2.07 -0.49
H 1.98 -1.71 2.08

C=C(C)[C@@H]1CC[C@H](P(C)C)C1, C10H19P:

Harmonic vibrations (cm^-1): 16, 55, 65, 106, 163, 175, 196, 200, 209, 212, 262, 301, 325, 335, 370, 475, 511, 554, 595, 684, 711, 726, 729, 822, 842, 873, 877, 901, 913, 927, 941, 962, 965, 981, 1012, 1023, 1044, 1064, 1086, 1105, 1152, 1212, 1237, 1255, 1278, 1287, 1313, 1322, 1327, 1330, 1336, 1341, 1403, 1418, 1451, 1466, 1468, 1476, 1481, 1488, 1492, 1496, 1502, 1513, 1700, 2982, 3011, 3016, 3020, 3022, 3028, 3041, 3047, 3085, 3088, 3099, 3106, 3108, 3109, 3125, 3126, 3126, 3149, 3238
Zero-point energy: 703.3 kJ/mol
Entropy at 298.15 K (vibrations below 60 cm^-1 counted as 60): 480.8 J/(mol K)
Rotational constants (GHz): 1.947, 0.481, 0.419

30
C10H19P
H -0.20 3.11 -1.00
H -1.56 0.72 0.80
C -3.41 1.15 -1.29
H -3.67 1.49 -0.29
H 0.50 -0.95 1.81
H 0.75 1.26 0.77
C 2.36 -1.19 0.83
H 3.09 0.81 1.18
H 0.48 -2.03 -1.02
H 2.39 -2.95 -0.34
H -1.72 3.62 -1.73
C 0.48 0.40 0.16
C -1.27 2.92 -1.02
H 2.76 -0.10 2.64
H -0.03 -2.91 0.41
P -1.59 1.20 -1.57
H -1.69 3.11 -0.03
C 3.15 -0.19 1.63
H -1.99 -1.53 0.66
H 4.20 -0.47 1.68
C 0.03 -1.92 -0.03
H 1.00 0.50 -0.80
C 0.87 -0.94 0.78
C -1.33 -1.23 -0.16
C 2.95 -2.22 0.23
H 4.02 -2.36 0.29
H -3.78 0.13 -1.43
C -1.04 0.29 -0.06
H -3.91 1.78 -2.02
H -1.83 -1.50 -1.09